Bond lengths and angles, computed (gas phase, atoms numbered as in the SMILES, hydrogens last)

**CN[C@H]1C[C@H](C)[C@@H](P(C)C)c2n[nH]cc21**

bond: length (Å)
- C1-N2: 1.455
- N2-C3: 1.461
- C3-C4: 1.537
- C4-C5: 1.536
- C5-C6: 1.527
- C5-C7: 1.543
- C7-P8: 1.867
- P8-C9: 1.834
- P8-C10: 1.841
- C7-C11: 1.494
- C11:N12: 1.333
- N12:N13: 1.347
- N13:C14: 1.351
- C14:C15: 1.377
- C15-C3: 1.494
- C15:C11: 1.411

angle: value (degrees)
- C1-N2-C3: 113.8
- N2-C3-C4: 115.2
- N2-C3-C15: 109.6
- C4-C3-C15: 108.5
- C3-C4-C5: 113.4
- C4-C5-C6: 111.9
- C4-C5-C7: 111.0
- C6-C5-C7: 110.7
- C5-C7-P8: 111.1
- C5-C7-C11: 108.5
- P8-C7-C11: 110.6
- C7-P8-C9: 99.7
- C7-P8-C10: 99.1
- C9-P8-C10: 98.0

**CN[C@H]1C[C@@H](C)[C@@H](P(C)C)c2n[nH]cc21**

bond: length (Å)
- C1-N2: 1.455
- N2-C3: 1.460
- C3-C4: 1.538
- C4-C5: 1.531
- C5-C6: 1.522
- C5-C7: 1.543
- C7-P8: 1.884
- P8-C9: 1.841
- P8-C10: 1.836
- C7-C11: 1.488
- C11:N12: 1.332
- N12:N13: 1.349
- N13:C14: 1.351
- C14:C15: 1.378
- C15-C3: 1.496
- C15:C11: 1.411

angle: value (degrees)
- C1-N2-C3: 113.9
- N2-C3-C4: 115.9
- N2-C3-C15: 109.6
- C4-C3-C15: 109.1
- C3-C4-C5: 112.3
- C4-C5-C6: 111.5
- C4-C5-C7: 110.8
- C6-C5-C7: 113.1
- C5-C7-P8: 113.8
- C5-C7-C11: 107.9
- P8-C7-C11: 113.1
- C7-P8-C9: 103.4
- C7-P8-C10: 98.2
- C9-P8-C10: 97.9

**NC[C@H]1CCN(C(N)=O)C(=O)C1**

bond: length (Å)
- N1-C2: 1.460
- C2-C3: 1.521
- C3-C4: 1.515
- C4-C5: 1.510
- C5-N6: 1.477
- N6-C7: 1.431
- C7-N8: 1.344
- C7=O9: 1.215
- N6-C10: 1.378
- C10=O11: 1.224
- C10-C12: 1.515
- C12-C3: 1.517

angle: value (degrees)
- N1-C2-C3: 110.6
- C2-C3-C4: 113.0
- C2-C3-C12: 110.7
- C4-C3-C12: 107.4
- C3-C4-C5: 110.1
- C4-C5-N6: 112.8
- C5-N6-C7: 112.7
- C5-N6-C10: 122.9
- C7-N6-C10: 124.1
- N6-C7-N8: 116.7
- N6-C7-O9: 119.1
- N8-C7-O9: 124.1
- N6-C10-O11: 123.5
- N6-C10-C12: 118.4

**CC[C@H]1C[C@H](Br)CC[C@H]1N**

bond: length (Å)
- C1-C2: 1.524
- C2-C3: 1.528
- C3-C4: 1.527
- C4-C5: 1.518
- C5-Br6: 1.975
- C5-C7: 1.517
- C7-C8: 1.524
- C8-C9: 1.525
- C9-N10: 1.467
- C9-C3: 1.533

angle: value (degrees)
- C1-C2-C3: 113.5
- C2-C3-C4: 111.9
- C2-C3-C9: 111.8
- C4-C3-C9: 110.8
- C3-C4-C5: 113.0
- C4-C5-Br6: 109.8
- C4-C5-C7: 112.1
- Br6-C5-C7: 109.9
- C5-C7-C8: 112.0
- C7-C8-C9: 112.1
- C8-C9-N10: 109.0
- C8-C9-C3: 110.5
- N10-C9-C3: 110.2

**CC[C@H]1C[C@H](Br)CC[C@@H]1N**

bond: length (Å)
- C1-C2: 1.524
- C2-C3: 1.528
- C3-C4: 1.528
- C4-C5: 1.517
- C5-Br6: 1.971
- C5-C7: 1.516
- C7-C8: 1.522
- C8-C9: 1.530
- C9-N10: 1.462
- C9-C3: 1.532

angle: value (degrees)
- C1-C2-C3: 113.9
- C2-C3-C4: 110.9
- C2-C3-C9: 111.6
- C4-C3-C9: 110.4
- C3-C4-C5: 114.3
- C4-C5-Br6: 109.9
- C4-C5-C7: 111.7
- Br6-C5-C7: 110.0
- C5-C7-C8: 111.6
- C7-C8-C9: 112.6
- C8-C9-N10: 112.8
- C8-C9-C3: 111.2
- N10-C9-C3: 109.7

**CC[C@H]1C[C@@H](Br)CC[C@H]1N**

bond: length (Å)
- C1-C2: 1.523
- C2-C3: 1.528
- C3-C4: 1.531
- C4-C5: 1.515
- C5-Br6: 1.959
- C5-C7: 1.514
- C7-C8: 1.528
- C8-C9: 1.526
- C9-N10: 1.464
- C9-C3: 1.533

angle: value (degrees)
- C1-C2-C3: 114.2
- C2-C3-C4: 110.1
- C2-C3-C9: 113.4
- C4-C3-C9: 111.1
- C3-C4-C5: 110.6
- C4-C5-Br6: 109.8
- C4-C5-C7: 111.7
- Br6-C5-C7: 109.9
- C5-C7-C8: 109.2
- C7-C8-C9: 112.5
- C8-C9-N10: 109.1
- C8-C9-C3: 110.2
- N10-C9-C3: 110.1